Reaction enthalpies from bond strengths, computed (isolated molecules, 298.15 K, bond dissociation enthalpies in kJ/mol, ±2 kJ/mol):

Nc1ccc(CO)nc1 + hydrogen, [H][H] -> 2-hydroxymethylpyridine, OCc1ccccn1 + ammonia, N
Broken: C-N in Nc1ccc(CO)nc1 437.8, H-H in hydrogen, [H][H] 435.4
Formed: C-H in 2-hydroxymethylpyridine, OCc1ccccn1 477.2, N-H in ammonia, N 448.6
ΔH = 873.2 - 925.8 = -52.6 kJ/mol

CC(C)(C)CC(=O)CO + water, O -> CC(C)(C)CO + O=CCO
Broken: C-C in CC(C)(C)CC(=O)CO 363.1, O-H in water, O 496.4
Formed: C-O in CC(C)(C)CO 397.2, C-H in O=CCO 382.7
ΔH = 859.5 - 779.9 = 79.6 kJ/mol

C#CCCOC(=O)C=C + hydrogen fluoride, F -> C=CC(=O)OCCF + acetylene, C#C
Broken: C-C in C#CCCOC(=O)C=C 525.8, F-H in hydrogen fluoride, F 570.3
Formed: C-F in C=CC(=O)OCCF 471.5, C-H in acetylene, C#C 557.2
ΔH = 1096.1 - 1028.7 = 67.4 kJ/mol

C=CC=CC(=O)C#CC + water, O -> CC#CC(=O)C=CO + ethylene, C=C
Broken: C-C in C=CC=CC(=O)C#CC 492.3, O-H in water, O 496.4
Formed: C-O in CC#CC(=O)C=CO 500.0, C-H in ethylene, C=C 462.1
ΔH = 988.7 - 962.1 = 26.6 kJ/mol